Geometry and vibrations (calculated, gas phase, Å, at the energy minimum)

NCCc1cccs1, C6H9NS

17
NCCc1cccs1 C6H9NS
H -1.4237 -0.3965 1.8074
C -1.4516 0.1131 -0.2778
H -2.1668 0.9251 -0.1388
C -0.0597 0.6583 -0.3526
S 0.4669 1.9020 0.7170
H -2.6496 -1.2466 0.8660
H 0.8527 -0.5229 -1.9002
H 3.1063 0.7728 -1.4421
C 0.9700 0.2510 -1.1561
H -0.8645 -2.7339 1.3512
H 2.8089 2.5434 0.4744
C 2.1861 0.9480 -0.9067
H 0.2164 -1.7592 0.6284
C 2.0598 1.8744 0.0870
N -0.7531 -2.0515 0.6144
C -1.6164 -0.8998 0.8521
H -1.6817 -0.3778 -1.2236

Frequencies (harmonic, cm-1): 38, 98, 163, 256, 275, 342, 438, 513, 564, 617, 665, 708, 759, 838, 853, 868, 892, 916, 924, 1028, 1066, 1099, 1118, 1163, 1176, 1228, 1287, 1344, 1359, 1396, 1426, 1478, 1484, 1518, 1579, 1656, 2982, 3049, 3079, 3103, 3208, 3223, 3256, 3499, 3590
Zero-point energy: 372 kJ/mol
Entropy at 298.15 K (vibrations below 60 cm^-1 counted as 60): 371.8 J/(mol K)
Rotational constants (GHz): 3.311, 1.220, 1.050

Nc1ccc([C@@H](N)CCl)cc1, C8H11ClN2

22
Nc1ccc([C@@H](N)CCl)cc1 C8H11ClN2
C -0.4002 -1.0755 -1.5195
H -1.3580 -2.8170 -1.9553
H 0.4488 -1.2096 -2.2011
H -2.3117 -0.0885 -1.6177
H -0.3499 -2.9295 -0.6757
H -1.5592 -0.8859 0.9402
Cl -1.9652 -0.9790 -3.7673
H -0.8008 0.4277 2.8881
C 0.9575 1.1789 1.9122
C 1.2633 0.4216 -0.3602
N -1.0277 -2.3320 -1.1305
H 1.8558 0.4164 -1.2669
H -1.0077 0.7499 -2.5000
H 2.0241 2.6456 2.8235
H 2.6243 1.7211 0.6711
C -0.6503 -0.3036 0.8786
C 0.0865 -0.3210 -0.3055
C 1.6991 1.1624 0.7304
C -1.4274 -0.2156 -2.2362
H 0.6996 2.1318 3.6841
C -0.2223 0.4338 1.9730
N 1.4212 1.8682 3.0346

Frequencies (harmonic, cm-1): 40, 67, 98, 183, 218, 240, 278, 281, 341, 384, 413, 418, 492, 535, 563, 627, 651, 721, 754, 797, 833, 850, 852, 856, 928, 957, 984, 1024, 1033, 1092, 1118, 1143, 1178, 1193, 1224, 1263, 1282, 1306, 1334, 1353, 1390, 1398, 1472, 1474, 1558, 1633, 1651, 1657, 1675, 2984, 3094, 3164, 3166, 3171, 3182, 3201, 3502, 3569, 3590, 3671
Zero-point energy: 479 kJ/mol
Entropy at 298.15 K (vibrations below 60 cm^-1 counted as 60): 429.7 J/(mol K)
Rotational constants (GHz): 2.815, 0.402, 0.385

Nc1ccc([C@@H](N)CO)cc1, C8H12N2O

23
Nc1ccc([C@@H](N)CO)cc1 C8H12N2O
H 2.3461 -2.3827 -2.2606
H 1.3863 -2.0202 0.1736
N 0.2803 -2.2166 -1.5588
H 1.7785 -0.0375 -2.0870
H -2.9110 3.0574 1.4270
H 0.6061 -0.9404 2.0712
C -0.5924 0.6293 -0.6608
N -2.1521 2.6917 1.9773
O 2.9672 -1.7285 -1.9178
H -2.4537 2.4705 2.9113
C -1.4294 1.6735 1.3516
H -0.2617 -1.6468 -2.1975
C -0.7096 0.7437 2.1013
H -0.7472 0.7850 3.1823
C 0.0560 -0.2281 1.4692
H -1.9049 2.3241 -0.6395
H -0.5616 0.6055 -1.7434
C 0.9782 -1.3580 -0.5924
H 2.7769 -0.1682 -0.6353
H -0.3799 -2.8154 -1.0812
C 2.1587 -0.7354 -1.3294
C -1.3596 1.6050 -0.0419
C 0.1290 -0.3079 0.0807

Frequencies (harmonic, cm-1): 39, 81, 119, 191, 222, 253, 273, 295, 322, 386, 412, 418, 509, 540, 552, 573, 631, 652, 742, 787, 829, 838, 850, 910, 931, 952, 970, 1008, 1033, 1090, 1091, 1136, 1145, 1182, 1200, 1227, 1282, 1292, 1308, 1348, 1355, 1378, 1416, 1447, 1473, 1515, 1559, 1633, 1656, 1659, 1675, 2980, 3059, 3102, 3160, 3166, 3180, 3183, 3496, 3568, 3584, 3671, 3748
Zero-point energy: 516 kJ/mol
Entropy at 298.15 K (vibrations below 60 cm^-1 counted as 60): 422.9 J/(mol K)
Rotational constants (GHz): 3.067, 0.526, 0.508

Nc1ccc([C@@H](N)Cc2cccs2)cc1, C12H14N2S

29
Nc1ccc([C@@H](N)Cc2cccs2)cc1 C12H14N2S
C -2.2125 2.4317 -0.0510
H 0.5735 -1.4899 2.0118
H -3.0468 4.8088 -0.6165
H -2.0895 0.4861 0.8377
H -0.5698 -3.7543 0.6086
H 1.2529 -5.6399 0.9072
C 0.4613 -3.6591 0.3018
H 1.5639 2.0710 -0.6986
H 3.5834 -4.8599 -0.0199
C 0.9474 -2.5269 -0.2934
C 0.5000 2.1640 -0.5176
N 0.0894 -0.6316 1.7774
S 2.6233 -2.7069 -0.6510
H -3.2750 2.5312 0.1324
C -0.1566 3.3238 -0.9108
H 0.3169 0.0510 2.4890
C 2.6676 -4.2942 -0.0071
C 0.5312 -0.1549 0.4696
C -0.1809 1.1235 0.1078
H 0.3927 4.1197 -1.3972
H -0.8446 -1.4343 -0.5617
C 1.4453 -4.6747 0.4652
H -1.6273 5.4258 -1.2127
C 0.2298 -1.2448 -0.5711
H 1.6114 0.0426 0.4342
C -1.5244 3.4703 -0.6824
C -1.5482 1.2777 0.3380
N -2.2059 4.6063 -1.1311
H 0.4914 -0.8623 -1.5586

Frequencies (harmonic, cm-1): 26, 36, 51, 58, 104, 178, 200, 265, 270, 278, 311, 349, 385, 411, 418, 473, 512, 537, 560, 580, 620, 643, 652, 692, 708, 743, 759, 797, 830, 835, 846, 856, 864, 872, 913, 923, 954, 980, 1009, 1033, 1059, 1091, 1094, 1106, 1141, 1153, 1192, 1204, 1226, 1259, 1292, 1301, 1304, 1338, 1353, 1375, 1397, 1410, 1473, 1473, 1483, 1558, 1578, 1634, 1648, 1658, 1675, 2964, 3048, 3101, 3162, 3169, 3180, 3196, 3207, 3223, 3255, 3491, 3564, 3580, 3666
Zero-point energy: 627 kJ/mol
Entropy at 298.15 K (vibrations below 60 cm^-1 counted as 60): 495.6 J/(mol K)
Rotational constants (GHz): 1.818, 0.217, 0.205

Nc1ccc(C[C@@H](N)c2ccco2)cc1, C12H14N2O

29
Nc1ccc(C[C@@H](N)c2ccco2)cc1 C12H14N2O
H 3.1406 0.1936 1.2468
O -0.3837 -0.0091 2.9475
C -0.4109 2.1997 2.6317
H 1.3419 2.1555 1.2139
H -2.5638 0.9192 -1.4766
C 0.0882 -0.6510 -2.8702
C 1.4169 -0.8565 1.5481
H -1.8267 1.0863 3.9518
C -0.0478 -1.1537 -0.4982
C -1.1861 -0.3475 -0.4313
C -1.0499 0.1513 -2.7921
H 1.1170 -2.6698 0.4599
N 2.5510 -0.4485 0.7334
N -1.5122 0.8478 -3.9142
H 2.2201 0.0404 -0.0904
C -1.0037 1.1618 3.2659
C 0.6583 1.6351 1.8605
H -0.2931 -2.1446 1.3822
H 0.5923 -0.7723 -3.8206
H -2.4931 1.0704 -3.8811
H -0.6942 3.2344 2.7020
C 0.5763 -1.2916 -1.7373
H 1.4612 -1.9103 -1.8173
C -1.6824 0.2955 -1.5559
H -1.2704 0.4174 -4.7914
C 0.5151 -1.8038 0.7348
C 0.6294 0.2974 2.0855
H -1.6938 -0.2196 0.5167
H 1.8034 -1.4275 2.3958

Frequencies (harmonic, cm-1): 34, 53, 56, 83, 133, 183, 214, 266, 270, 311, 342, 361, 409, 421, 443, 463, 510, 594, 608, 638, 646, 653, 714, 730, 744, 801, 820, 832, 839, 864, 876, 883, 898, 916, 938, 957, 975, 999, 1028, 1035, 1093, 1102, 1132, 1143, 1161, 1172, 1200, 1213, 1237, 1246, 1257, 1302, 1332, 1349, 1359, 1377, 1391, 1426, 1471, 1485, 1550, 1559, 1632, 1634, 1656, 1659, 1675, 3038, 3058, 3108, 3164, 3166, 3180, 3183, 3258, 3269, 3291, 3489, 3565, 3578, 3666
Zero-point energy: 636 kJ/mol
Entropy at 298.15 K (vibrations below 60 cm^-1 counted as 60): 480.8 J/(mol K)
Rotational constants (GHz): 1.037, 0.412, 0.344

C#C[C@@H](O)CC(C)(C)C, C8H14O

23
C#C[C@@H](O)CC(C)(C)C C8H14O
H -0.8875 -1.3041 -0.4040
H -1.6661 -0.6620 -4.7404
H -2.1898 1.7635 -1.3345
H 1.8427 1.2070 1.7629
H 0.7010 -1.0142 -1.0947
C -1.3707 -0.3093 -3.7837
C -1.0355 0.0828 -2.6941
C 1.2715 -1.3848 1.3588
H -1.3209 -0.7994 1.9615
C -0.6444 0.5829 -1.3691
C -0.1012 -0.5536 -0.5121
O -1.7529 1.1830 -0.7074
C 1.3620 1.0377 0.7987
H 2.1226 -1.5701 0.7016
H 0.7976 1.9365 0.5491
H 0.1432 1.3281 -1.5149
H -0.2411 0.2612 2.8691
C -0.6676 0.0708 1.8826
C 0.4533 -0.1867 0.8756
H 1.6518 -1.2075 2.3655
H 0.6595 -2.2878 1.3838
H 2.1476 0.9027 0.0521
H -1.2752 0.9235 1.5936

Frequencies (harmonic, cm-1): 41, 107, 117, 202, 235, 257, 270, 283, 297, 307, 341, 368, 384, 413, 506, 531, 575, 643, 673, 767, 860, 936, 948, 954, 958, 964, 1026, 1051, 1080, 1109, 1192, 1242, 1287, 1291, 1338, 1344, 1377, 1400, 1404, 1425, 1435, 1472, 1487, 1494, 1496, 1512, 1516, 1527, 2170, 3020, 3022, 3024, 3030, 3034, 3081, 3095, 3097, 3100, 3104, 3107, 3147, 3463, 3835
Zero-point energy: 531 kJ/mol
Entropy at 298.15 K (vibrations below 60 cm^-1 counted as 60): 420.7 J/(mol K)
Rotational constants (GHz): 2.876, 0.926, 0.843